Computed enthalpies of isomers of C18H31ClN2O3 (gas phase, 298.15 K, ±1 kcal/mol):

isomer	relative enthalpy (kcal/mol)
CCCC(=O)N[C@]1(CCC2CCC2)C[C@H](NC(C)=O)[C@@H](CO)[C@@H]1Cl	0.0
CC(C)(C)C1(O[C@]2(Cl)N[C@@H]3CCC[C@H](O)[C@H](C(N)=O)[C@H]32)CCCC1	9.7